Reaction energies (computed, gas phase, 298.15 K, machine-learned potential, ±0.6 kcal/mol)

reaction                                       ΔH (kcal/mol)
CN1CC(CCO)C1 + C = CC1CN(C)C1 + CCO            4.8
CC(=O)OC=CCO + Br = CC(=O)OCC(Br)CO            -20.1
NC(O)C(=O)OCF + ClCl = NC(O)C(=O)OC(F)Cl + Cl  -28.0
CCCNCOC + C = CCC + CNCOC                      4.4